Proton affinities, computed (isolated molecules, 298.15 K, from a machine-learned potential, ±0.4 kcal/mol)

C#CCN

ion formed: atom, proton affinity (kcal/mol)
C#CC[NH3+]: N, 211.6

CC#CC(C)=NC

CC#CC(C)=[NH+]C: N, 234.6